## Enthalpies of homolysis (calculated, isolated molecules, 298.15 K, from a machine-learned potential, ±0.5 kcal/mol)

### CS(=O)(=O)C1CC(C2CC2)OC1=O

{"bond": "C-S", "radicals_formed": "[CH3] (methyl radical) + O=C1OC(C2CC2)CC1[S](=O)=O", "enthalpy_of_homolysis_kcal_per_mol": 74.9}
{"bond": "C-S", "radicals_formed": "C[S](=O)=O + O=C1[CH]CC(C2CC2)O1", "enthalpy_of_homolysis_kcal_per_mol": 66.4}
{"bond": "C-C", "radicals_formed": "CS(=O)(=O)C1C[CH]OC1=O + [CH]1CC1", "enthalpy_of_homolysis_kcal_per_mol": 100.9}
{"bond": "C-H", "radicals_formed": "[CH2]S(=O)(=O)C1CC(C2CC2)OC1=O + [H] (hydrogen atom)", "enthalpy_of_homolysis_kcal_per_mol": 104.6}
{"bond": "C-H", "radicals_formed": "CS(=O)(=O)[C]1CC(C2CC2)OC1=O + [H] (hydrogen atom)", "enthalpy_of_homolysis_kcal_per_mol": 97.5}
{"bond": "C-H", "radicals_formed": "CS(=O)(=O)C1[CH]C(C2CC2)OC1=O + [H] (hydrogen atom)", "enthalpy_of_homolysis_kcal_per_mol": 98.7}
{"bond": "C-H", "radicals_formed": "CS(=O)(=O)C1C[C](C2CC2)OC1=O + [H] (hydrogen atom)", "enthalpy_of_homolysis_kcal_per_mol": 96.4}
{"bond": "C-H", "radicals_formed": "CS(=O)(=O)C1CC([C]2CC2)OC1=O + [H] (hydrogen atom)", "enthalpy_of_homolysis_kcal_per_mol": 108.3}
{"bond": "C-H", "radicals_formed": "CS(=O)(=O)C1CC(C2[CH]C2)OC1=O + [H] (hydrogen atom)", "enthalpy_of_homolysis_kcal_per_mol": 109.4}

### CS(=O)(=O)C1CC(C=O)C(=O)O1

{"bond": "C-S", "radicals_formed": "[CH3] (methyl radical) + O=CC1CC([S](=O)=O)OC1=O", "enthalpy_of_homolysis_kcal_per_mol": 73.4}
{"bond": "C-S", "radicals_formed": "C[S](=O)=O + O=CC1C[CH]OC1=O", "enthalpy_of_homolysis_kcal_per_mol": 69.2}
{"bond": "C-C", "radicals_formed": "CS(=O)(=O)C1C[CH]C(=O)O1 + [CH]=O (formyl radical)", "enthalpy_of_homolysis_kcal_per_mol": 77.5}
{"bond": "C-H", "radicals_formed": "[CH2]S(=O)(=O)C1CC(C=O)C(=O)O1 + [H] (hydrogen atom)", "enthalpy_of_homolysis_kcal_per_mol": 105.0}
{"bond": "C-H", "radicals_formed": "CS(=O)(=O)[C]1CC(C=O)C(=O)O1 + [H] (hydrogen atom)", "enthalpy_of_homolysis_kcal_per_mol": 100.2}
{"bond": "C-H", "radicals_formed": "CS(=O)(=O)C1[CH]C(C=O)C(=O)O1 + [H] (hydrogen atom)", "enthalpy_of_homolysis_kcal_per_mol": 100.4}
{"bond": "C-H", "radicals_formed": "CS(=O)(=O)C1C[C](C=O)C(=O)O1 + [H] (hydrogen atom)", "enthalpy_of_homolysis_kcal_per_mol": 89.4}
{"bond": "C-H", "radicals_formed": "CS(=O)(=O)C1CC([C]=O)C(=O)O1 + [H] (hydrogen atom)", "enthalpy_of_homolysis_kcal_per_mol": 92.4}

### CS(=O)(=O)C1CC(C=O)OC1=O

{"bond": "C-S", "radicals_formed": "[CH3] (methyl radical) + O=CC1CC([S](=O)=O)C(=O)O1", "enthalpy_of_homolysis_kcal_per_mol": 75.3}
{"bond": "C-S", "radicals_formed": "C[S](=O)=O + O=CC1C[CH]C(=O)O1", "enthalpy_of_homolysis_kcal_per_mol": 65.2}
{"bond": "C-C", "radicals_formed": "CS(=O)(=O)C1C[CH]OC1=O + [CH]=O (formyl radical)", "enthalpy_of_homolysis_kcal_per_mol": 80.6}
{"bond": "C-H", "radicals_formed": "[CH2]S(=O)(=O)C1CC(C=O)OC1=O + [H] (hydrogen atom)", "enthalpy_of_homolysis_kcal_per_mol": 105.5}
{"bond": "C-H", "radicals_formed": "CS(=O)(=O)[C]1CC(C=O)OC1=O + [H] (hydrogen atom)", "enthalpy_of_homolysis_kcal_per_mol": 98.3}
{"bond": "C-H", "radicals_formed": "CS(=O)(=O)C1[CH]C(C=O)OC1=O + [H] (hydrogen atom)", "enthalpy_of_homolysis_kcal_per_mol": 98.0}
{"bond": "C-H", "radicals_formed": "CS(=O)(=O)C1C[C](C=O)OC1=O + [H] (hydrogen atom)", "enthalpy_of_homolysis_kcal_per_mol": 86.0}
{"bond": "C-H", "radicals_formed": "CS(=O)(=O)C1CC([C]=O)OC1=O + [H] (hydrogen atom)", "enthalpy_of_homolysis_kcal_per_mol": 90.9}